**Computed enthalpies of isomers (isolated molecules, 298.15 K)**

**C18H32FN3O (±0.04 eV)**

| isomer | ΔH relative to the lowest isomer listed (eV) |
| --- | --- |
| C#C[C@]12CCCC[C@H]1N[C@H](N(C)CF)C[C@](CCO)(N(C)C)C2 | 2.132 |
| C[C@H]1CCCC[C@H]1/C=N/[C@@]1(O)CC[C@H](NN)[C@H]2C[C@H](F)CC[C@@H]21 | 0.000 |

**C19H28N2 (±0.013 eV)**

| isomer | ΔH relative to the lowest isomer listed (eV) |
| --- | --- |
| c1ccc2c(c1)CC[C@H](CN[C@@H]1CC[C@H]3NCCC[C@H]31)C2 | 0.107 |
| c1ccc2c(c1)CC[C@H](CN[C@H]1CC[C@H]3NCCC[C@H]31)C2 | 0.015 |
| c1ccc2c(c1)CC[C@H](CN[C@@H]1CC[C@H]3NCCC[C@@H]31)C2 | 0.001 |
| c1ccc2c(c1)CC[C@H](CN[C@H]1CC[C@H]3NCCC[C@@H]31)C2 | 0.000 |

**C12H7ClF3NO (±0.012 eV)**

| isomer | ΔH relative to the lowest isomer listed (eV) |
| --- | --- |
| O/N=C\c1cc2ccc(Cl)cc2cc1C(F)(F)F | 0.100 |
| O/N=C/c1cc2ccc(Cl)cc2cc1C(F)(F)F | 0.000 |

**C13H12 (±0.01 eV)**

| isomer | ΔH relative to the lowest isomer listed (eV) |
| --- | --- |
| C#CC/C=C\C(=C)c1ccccc1 | 0.084 |
| C#CC/C=C/C(=C)c1ccccc1 | 0.000 |

**C3H5ClO (±0.007 eV)**

| isomer | ΔH relative to the lowest isomer listed (eV) |
| --- | --- |
| OC/C=C\Cl | 0.006 |
| OC/C=C/Cl | 0.000 |

**C14H18N2S (±0.012 eV)**

| isomer | ΔH relative to the lowest isomer listed (eV) |
| --- | --- |
| C(=N/[C@H]1CCC[C@@H]2CC[C@H]2S1)/c1ccncc1 | 0.268 |
| C(=N/[C@H]1CCC[C@H]2CC[C@H]2S1)/c1ccncc1 | 0.256 |
| C(=N\[C@H]1CCC[C@H]2CC[C@@H]2S1)/c1ccncc1 | 0.019 |
| C(=N\[C@H]1CCC[C@H]2CC[C@H]2S1)/c1ccncc1 | 0.000 |

**C20H37NS (±0.014 eV)**

| isomer | ΔH relative to the lowest isomer listed (eV) |
| --- | --- |
| CC[C@H]1[C@H]2CCCC[C@H]3CCS[C@H]3[C@H]2NCC[C@H]1C(C)(C)C | 0.448 |
| CC[C@H]1[C@H]2CCCC[C@@H]3CCS[C@H]3[C@H]2NCC[C@H]1C(C)(C)C | 0.288 |
| CC[C@H]1[C@H]2CCCC[C@H]3CCS[C@@H]3[C@H]2NCC[C@H]1C(C)(C)C | 0.194 |
| CC[C@H]1[C@H]2CCCC[C@@H]3CCS[C@H]3[C@@H]2NCC[C@@H]1C(C)(C)C | 0.000 |

**C11H10O3 (±0.01 eV)**

| isomer | ΔH relative to the lowest isomer listed (eV) |
| --- | --- |
| CC#CCOC(=O)/C=C\c1ccco1 | 0.136 |
| CC#CCOC(=O)/C=C/c1ccco1 | 0.000 |